**Reaction thermochemistry, computed (gas phase, 298.15 K, machine-learned potential, ±3 kJ/mol)**

reaction	ΔH (kJ/mol)	Gibbs energy of reaction (kJ/mol)
CC(=O)c1ccc2cc(Cl)oc2c1 + CN = CN=C(C)c1ccc2cc(Cl)oc2c1 + O	1.7	6.8
COC(=O)CC(C)(C)C(C)=O + O = COC(=O)CC(C)(C)C(C)(O)O	-20.2	34.5